**Computed electron affinities of radicals (isolated molecules, 298.15 K, from a machine-learned potential, ±2 kJ/mol)**

{"radical": "CC#CC([CH]C=O)CS", "anion": "CC#CC([CH-]C=O)CS", "electron_affinity_kj_per_mol": 203.8}
{"radical": "[CH2]C(=O)Oc1cscc1C(C)(C)C", "anion": "[CH2-]C(=O)Oc1cscc1C(C)(C)C", "electron_affinity_kj_per_mol": 216.9}
{"radical": "CO[N]C(=O)O", "anion": "CO[N-]C(=O)O", "electron_affinity_kj_per_mol": 222.1}
{"radical": "CC#CC(C[S])CC=O", "anion": "CC#CC(C[S-])CC=O", "electron_affinity_kj_per_mol": 237.9}
{"radical": "O=C(O)[CH]C(=O)NCO", "anion": "O=C(O)[CH-]C(=O)NCO", "electron_affinity_kj_per_mol": 302.7}
{"radical": "[O]CNC(=O)CC(=O)O", "anion": "O=C(O)CC(=O)NC[O-]", "electron_affinity_kj_per_mol": 305.2}
{"radical": "CONC([O])=O", "anion": "CONC(=O)[O-]", "electron_affinity_kj_per_mol": 358.4}
{"radical": "O=C(O)CC(=O)[N]CO", "anion": "O=C(O)CC(=O)[N-]CO", "electron_affinity_kj_per_mol": 386.4}
{"radical": "[O]C(=O)CC(=O)NCO", "anion": "O=C([O-])CC(=O)NCO", "electron_affinity_kj_per_mol": 410.6}